Calculated conformers of C=C[C@H](N/C=C/NC(C)=O)[Si](C)(C)C (gas phase, atoms numbered as in the SMILES, hydrogens last, ±0.004 eV):

| conformer | shape | ΔE (eV) |
| --- | --- | --- |
| 1 | C1-C2-C3-N4 -135°; C2-C3-N4-C5 67°; C3-N4-C5-C6 138°; C5-C6-N7-C8 179°; C6-N7-C8-C9 178° | 0.000 |
| 2 | C1-C2-C3-N4 13°; C2-C3-N4-C5 66°; C3-N4-C5-C6 -146°; C5-C6-N7-C8 -177°; C6-N7-C8-C9 -179° | 0.001 |
| 3 | C1-C2-C3-N4 -145°; C2-C3-N4-C5 73°; C3-N4-C5-C6 -10°; C5-C6-N7-C8 163°; C6-N7-C8-C9 2° | 0.021 |
| 4 | C1-C2-C3-N4 -143°; C2-C3-N4-C5 61°; C3-N4-C5-C6 13°; C5-C6-N7-C8 6°; C6-N7-C8-C9 177° | 0.036 |